# Conformers, calculated (gas phase, atoms numbered as in the SMILES, hydrogens last, machine-learned potential, ±0.4 kJ/mol)

## N#Cc1ccc([C@H]2C[N@]2CN)cc1

| conformer | shape | energy above the lowest (kJ/mol) |
| --- | --- | --- |
| 1 | C5-C6-C7-C8 -53°; C8-N9-C10-N11 -156°; N9-C10-N11-H21 -55° | 0.0 |
| 2 | C5-C6-C7-C8 -53°; C8-N9-C10-N11 88°; N9-C10-N11-H21 56° | 0.5 |
| 3 | C5-C6-C7-C8 -124°; C8-N9-C10-N11 -153°; N9-C10-N11-H21 173° | 12.9 |

## CC(=O)Oc1ncccc1-c1ccc(C)cc1

| conformer | shape | energy above the lowest (kJ/mol) |
| --- | --- | --- |
| 1 | C1-C2-O4-C5 -176°; C2-O4-C5-N6 -107°; C9-C10-C11-C12 -131° | 0.0 |
| 2 | C1-C2-O4-C5 -176°; C2-O4-C5-N6 -107°; C9-C10-C11-C12 -131° | 0.0 |
| 3 | C1-C2-O4-C5 -15°; C2-O4-C5-N6 -59°; C9-C10-C11-C12 42° | 14.0 |
| 4 | C1-C2-O4-C5 -2°; C2-O4-C5-N6 -85°; C9-C10-C11-C12 43° | 14.3 |
| 5 | C1-C2-O4-C5 -19°; C2-O4-C5-N6 -49°; C9-C10-C11-C12 134° | 16.7 |

## CNc1cc(CCO)ncc1C#N

| conformer | shape | energy above the lowest (kJ/mol) |
| --- | --- | --- |
| 1 | C1-N2-C3-C4 0°; C4-C5-C6-C7 -141°; C5-C6-C7-O8 -71°; C6-C7-O8-H23 53°; hydrogen bond O8-H···N9 2.02 Å | 0.0 |
| 2 | C1-N2-C3-C4 0°; C4-C5-C6-C7 -101°; C5-C6-C7-O8 64°; C6-C7-O8-H23 -67° | 7.9 |
| 3 | C1-N2-C3-C4 1°; C4-C5-C6-C7 106°; C5-C6-C7-O8 -67°; C6-C7-O8-H23 170° | 9.7 |
| 4 | C1-N2-C3-C4 -2°; C4-C5-C6-C7 105°; C5-C6-C7-O8 180°; C6-C7-O8-H23 -70° | 12.2 |
| 5 | C1-N2-C3-C4 -1°; C4-C5-C6-C7 175°; C5-C6-C7-O8 -179°; C6-C7-O8-H23 -179° | 15.7 |

## CC(C)(C)[C@]1(CNc2nnon2)CN[C@H]2CN[C@H](CN)[C@H]2C1

| conformer | shape | energy above the lowest (kJ/mol) |
| --- | --- | --- |
| 1 | C1-C2-C5-C6 161°; C2-C5-C6-N7 74°; C5-C6-N7-C8 -168°; C6-N7-C8-N9 -160°; N17-C18-C19-N20 161°; C2 on C5 equatorial; C6 on C5 axial; C16 on C15 equatorial; C18 on C21 axial; hydrogen bond N7-H···N20 2.00 Å | 0.0 |
| 2 | C1-C2-C5-C6 -61°; C2-C5-C6-N7 179°; C5-C6-N7-C8 -147°; C6-N7-C8-N9 176°; N17-C18-C19-N20 65°; hydrogen bond N7-H···N14 2.00 Å | 13.0 |
| 3 | C1-C2-C5-C6 49°; C2-C5-C6-N7 170°; C5-C6-N7-C8 -168°; C6-N7-C8-N9 24°; N17-C18-C19-N20 -60°; hydrogen bond N7-H···N14 2.04 Å | 14.2 |
| 4 | C1-C2-C5-C6 49°; C2-C5-C6-N7 170°; C5-C6-N7-C8 -149°; C6-N7-C8-N9 13°; N17-C18-C19-N20 -59°; hydrogen bond N7-H···N14 2.08 Å | 14.8 |
| 5 | C1-C2-C5-C6 173°; C2-C5-C6-N7 177°; C5-C6-N7-C8 -177°; C6-N7-C8-N9 -171°; N17-C18-C19-N20 51°; hydrogen bond N7-H···N14 2.00 Å | 20.3 |

## CC(C)(C)[C@]1(CNc2nnon2)CN[C@H]2CN[C@H](CN)[C@@H]2C1

| conformer | shape | energy above the lowest (kJ/mol) |
| --- | --- | --- |
| 1 | C1-C2-C5-C6 -47°; C2-C5-C6-N7 -163°; C5-C6-N7-C8 171°; C6-N7-C8-N9 -170°; N17-C18-C19-N20 -51°; C2 on C5 equatorial; C6 on C5 axial; C16 on C15 equatorial; C18 on C21 equatorial; hydrogen bond N7-H···N14 1.95 Å | 0.0 |
| 2 | C1-C2-C5-C6 -82°; C2-C5-C6-N7 61°; C5-C6-N7-C8 107°; C6-N7-C8-N9 171°; N17-C18-C19-N20 -56°; C2 on C5 equatorial; C6 on C5 axial; C16 on C15 equatorial; C18 on C21 equatorial | 1.6 |
| 3 | C1-C2-C5-C6 -159°; C2-C5-C6-N7 -60°; C5-C6-N7-C8 -150°; C6-N7-C8-N9 -168°; N17-C18-C19-N20 59°; C2 on C5 equatorial; C6 on C5 axial; C16 on C15 equatorial; C18 on C21 equatorial | 9.8 |
| 4 | C1-C2-C5-C6 -166°; C2-C5-C6-N7 -164°; C5-C6-N7-C8 171°; C6-N7-C8-N9 19°; N17-C18-C19-N20 162°; C2 on C5 equatorial; C6 on C5 axial; C16 on C15 equatorial; C18 on C21 equatorial; hydrogen bond N7-H···N14 1.94 Å | 12.5 |
| 5 | C1-C2-C5-C6 40°; C2-C5-C6-N7 69°; C5-C6-N7-C8 -171°; C6-N7-C8-N9 -166°; N17-C18-C19-N20 56°; C2 on C5 equatorial; C6 on C5 axial; C16 on C15 equatorial; C18 on C21 equatorial | 14.2 |

## CC(C)(C)[C@]1(CNc2nnon2)CN[C@@H]2CN[C@H](CN)[C@H]2C1

| conformer | shape | energy above the lowest (kJ/mol) |
| --- | --- | --- |
| 1 | C1-C2-C5-C6 -157°; C2-C5-C6-N7 -60°; C5-C6-N7-C8 -106°; C6-N7-C8-N9 -170°; N17-C18-C19-N20 -59°; C2 on C5 axial; C6 on C5 equatorial; C16 on C15 equatorial; C18 on C21 equatorial | 0.0 |
| 2 | C1-C2-C5-C6 34°; C2-C5-C6-N7 64°; C5-C6-N7-C8 115°; C6-N7-C8-N9 -15°; N17-C18-C19-N20 60°; C2 on C5 axial; C6 on C5 equatorial; C16 on C15 equatorial; C18 on C21 equatorial | 8.7 |
| 3 | C1-C2-C5-C6 -157°; C2-C5-C6-N7 -60°; C5-C6-N7-C8 -107°; C6-N7-C8-N9 -170°; N17-C18-C19-N20 174°; C2 on C5 axial; C6 on C5 equatorial; C16 on C15 equatorial; C18 on C21 equatorial | 9.0 |
| 4 | C1-C2-C5-C6 40°; C2-C5-C6-N7 -82°; C5-C6-N7-C8 -116°; C6-N7-C8-N9 18°; N17-C18-C19-N20 59°; C2 on C5 axial; C6 on C5 equatorial; C16 on C15 equatorial; C18 on C21 equatorial | 9.4 |
| 5 | C1-C2-C5-C6 76°; C2-C5-C6-N7 -170°; C5-C6-N7-C8 174°; C6-N7-C8-N9 -27°; N17-C18-C19-N20 61°; C2 on C5 axial; C6 on C5 equatorial; C16 on C15 equatorial; C18 on C21 equatorial | 9.9 |